Vibrations (computed, gas phase, harmonic)

C#CCCC(=O)CCCO, C8H12O2

Harmonic vibrations (cm^-1): 27, 66, 80, 95, 130, 182, 198, 250, 309, 333, 374, 493, 499, 545, 562, 622, 647, 653, 769, 788, 849, 879, 942, 979, 1002, 1050, 1055, 1090, 1107, 1141, 1176, 1213, 1233, 1295, 1314, 1315, 1346, 1383, 1411, 1419, 1436, 1457, 1483, 1486, 1498, 1517, 1751, 2178, 3021, 3036, 3037, 3064, 3067, 3072, 3090, 3103, 3110, 3124, 3465, 3764
Zero-point energy: 116.6 kcal/mol
Entropy at 298.15 K (vibrations below 60 cm^-1 counted as 60): 440.6 J/(mol K)
Rotational constants (GHz): 3.268, 0.542, 0.520

C#CCCC(=O)CCF, C7H9FO

Harmonic vibrations (cm^-1): 38, 52, 82, 83, 111, 173, 259, 318, 331, 408, 470, 504, 646, 653, 690, 716, 802, 893, 961, 965, 1020, 1070, 1094, 1104, 1127, 1189, 1241, 1294, 1309, 1326, 1350, 1409, 1436, 1460, 1476, 1484, 1527, 1765, 2178, 3041, 3049, 3069, 3078, 3085, 3089, 3112, 3143, 3465
Zero-point energy: 90.3 kcal/mol
Entropy at 298.15 K (vibrations below 60 cm^-1 counted as 60): 424.3 J/(mol K)
Rotational constants (GHz): 6.307, 0.535, 0.499

C#CCCC(=O)CCc1ccccc1, C13H14O

Harmonic vibrations (cm^-1): 19, 36, 52, 70, 87, 105, 149, 186, 245, 316, 334, 351, 370, 412, 496, 500, 532, 555, 627, 628, 642, 648, 713, 765, 766, 784, 834, 862, 893, 936, 961, 978, 990, 1007, 1012, 1019, 1034, 1051, 1074, 1100, 1127, 1172, 1173, 1197, 1200, 1226, 1238, 1300, 1316, 1331, 1350, 1367, 1370, 1410, 1456, 1480, 1483, 1488, 1498, 1533, 1632, 1654, 1767, 2176, 3032, 3051, 3056, 3064, 3070, 3104, 3108, 3115, 3166, 3175, 3187, 3196, 3208, 3465
Zero-point energy: 145.9 kcal/mol
Entropy at 298.15 K (vibrations below 60 cm^-1 counted as 60): 492.0 J/(mol K)
Rotational constants (GHz): 0.821, 0.532, 0.387

C#CCCC(=O)CNC(C)=O, C8H11NO2

Harmonic vibrations (cm^-1): 22, 31, 42, 57, 68, 89, 142, 175, 219, 279, 322, 330, 451, 455, 488, 506, 630, 642, 649, 655, 687, 735, 878, 905, 958, 997, 1014, 1050, 1062, 1064, 1114, 1184, 1192, 1256, 1263, 1308, 1322, 1379, 1407, 1422, 1460, 1482, 1484, 1486, 1499, 1549, 1740, 1773, 2180, 3032, 3047, 3059, 3060, 3069, 3084, 3113, 3147, 3148, 3465, 3632
Zero-point energy: 111.4 kcal/mol
Entropy at 298.15 K (vibrations below 60 cm^-1 counted as 60): 481.3 J/(mol K)
Rotational constants (GHz): 4.223, 0.355, 0.330

C#CCCC(=O)COC, C7H10O2

Harmonic vibrations (cm^-1): 45, 62, 73, 99, 155, 174, 231, 266, 331, 397, 438, 486, 536, 600, 646, 651, 740, 835, 910, 966, 987, 1060, 1079, 1135, 1176, 1186, 1199, 1234, 1304, 1315, 1319, 1371, 1408, 1452, 1471, 1483, 1489, 1503, 1516, 1772, 2177, 3001, 3028, 3053, 3062, 3068, 3088, 3090, 3112, 3149, 3465
Zero-point energy: 97.8 kcal/mol
Entropy at 298.15 K (vibrations below 60 cm^-1 counted as 60): 426.4 J/(mol K)
Rotational constants (GHz): 2.753, 0.809, 0.675

C#CCCC(=O)C[S@](C)=O, C7H10O2S

Harmonic vibrations (cm^-1): 32, 56, 68, 98, 136, 171, 207, 244, 262, 318, 332, 369, 403, 498, 502, 636, 646, 652, 659, 697, 792, 849, 878, 956, 966, 989, 1032, 1057, 1088, 1132, 1174, 1202, 1243, 1313, 1323, 1343, 1411, 1447, 1454, 1462, 1469, 1483, 1756, 2179, 3034, 3050, 3065, 3073, 3075, 3108, 3146, 3156, 3166, 3466
Zero-point energy: 97.7 kcal/mol
Entropy at 298.15 K (vibrations below 60 cm^-1 counted as 60): 452.9 J/(mol K)
Rotational constants (GHz): 2.263, 0.558, 0.502